Geometry and vibrations (computed, isolated molecules, Å, at the energy minimum)

**CCC[C@H](CC=O)C(C)(C)C, C10H20O**

31
C10H20O
H -0.20 0.32 2.96
H -0.71 2.17 -0.22
C -0.24 -0.69 2.54
H 0.74 -0.24 -3.96
C -0.34 0.05 0.12
H 2.39 -0.89 2.08
H 1.95 0.74 1.59
C 0.43 -2.25 0.76
H -2.16 2.61 1.78
H -1.29 -0.36 -2.47
C 0.38 0.14 -1.23
C 0.16 0.65 -3.70
H 0.09 1.86 1.29
H -1.29 -0.46 -0.03
H -1.16 1.35 -2.16
H 0.95 -2.86 1.50
H -0.60 -2.62 0.68
H 0.86 1.48 -3.63
C -2.01 1.62 1.30
H 1.15 0.91 -1.18
H 0.89 -0.79 -1.45
H -0.53 0.85 -4.52
C 0.44 -0.78 1.18
C 1.89 -0.31 1.31
C -0.57 0.45 -2.38
H -1.29 -0.99 2.48
H 2.44 -0.45 0.38
H 0.92 -2.42 -0.20
O -2.88 0.80 1.32
C -0.67 1.46 0.62
H 0.26 -1.35 3.25

Harmonic vibrations (cm^-1): 58, 70, 80, 99, 117, 140, 204, 230, 243, 259, 280, 296, 311, 314, 352, 369, 392, 447, 486, 528, 674, 704, 745, 790, 849, 909, 919, 935, 949, 951, 960, 1005, 1035, 1042, 1054, 1075, 1115, 1136, 1168, 1215, 1241, 1262, 1267, 1286, 1309, 1320, 1341, 1372, 1399, 1401, 1404, 1408, 1417, 1422, 1432, 1457, 1486, 1490, 1493, 1497, 1504, 1507, 1513, 1516, 1520, 1526, 1782, 2912, 3012, 3015, 3027, 3027, 3028, 3032, 3033, 3034, 3058, 3060, 3080, 3096, 3098, 3102, 3106, 3109, 3114, 3116, 3119
Zero-point energy: 743 kJ/mol
Entropy at 298.15 K (vibrations below 60 cm^-1 counted as 60): 482.5 J/(mol K)
Rotational constants (GHz): 1.149, 0.798, 0.568

**C=C/C=C(/C(=O)C=C)[Si](C)(C)C, C10H16OSi**

28
C10H16OSi
H -1.66 -0.85 1.70
H 1.30 -0.59 3.80
H -2.02 -0.18 -1.30
H -0.12 1.36 4.25
C -3.62 -0.64 -0.03
C -0.06 0.93 3.26
C -2.33 -0.44 -0.30
H 3.19 -0.52 -0.49
H 0.63 2.01 -2.62
H -0.95 1.63 -1.92
H 1.09 -2.19 -1.98
H 1.12 -1.01 -3.29
H 3.15 0.77 -1.70
C 2.68 0.39 -0.79
C 0.71 -0.13 3.02
H 0.26 2.49 -0.97
H -0.62 1.41 2.47
C -1.30 -0.56 0.72
Si 0.87 0.09 -1.09
C 0.12 1.70 -1.71
O 1.86 -1.50 1.51
H 2.83 1.14 -0.01
C 0.03 -0.39 0.54
H -4.38 -0.55 -0.80
H -3.95 -0.90 0.97
H -0.41 -1.47 -2.55
C 0.93 -0.73 1.68
C 0.64 -1.27 -2.35

Harmonic vibrations (cm^-1): 32, 46, 79, 111, 124, 125, 138, 158, 160, 172, 186, 195, 219, 229, 248, 266, 339, 349, 428, 473, 550, 590, 623, 662, 680, 685, 701, 708, 768, 779, 819, 858, 868, 872, 901, 934, 953, 972, 982, 1021, 1026, 1043, 1203, 1289, 1291, 1292, 1298, 1306, 1326, 1344, 1443, 1449, 1454, 1460, 1461, 1467, 1470, 1478, 1601, 1659, 1671, 1698, 3028, 3028, 3030, 3103, 3106, 3111, 3112, 3118, 3124, 3135, 3148, 3153, 3180, 3186, 3245, 3248
Zero-point energy: 603 kJ/mol
Entropy at 298.15 K (vibrations below 60 cm^-1 counted as 60): 528.9 J/(mol K)
Rotational constants (GHz): 0.785, 0.745, 0.489

**CN(O)c1nc(O)n(/C=N/c2n[nH]c(C=O)n2)n1, C7H8N8O3**

26
C7H8N8O3
N -1.30 -1.65 2.40
N 0.33 -0.10 1.97
N -0.62 -0.41 -1.45
H -1.35 -1.85 4.98
N 0.07 -0.88 4.19
C 0.02 -0.01 -0.42
C 0.89 0.22 4.66
C -0.30 -0.83 2.86
C -0.26 0.11 -2.68
H 1.76 0.28 4.02
H -0.54 0.35 -5.70
N -0.90 -0.28 -3.78
C 1.54 2.09 -4.99
O -1.09 -0.93 5.02
C 0.68 1.20 -4.19
N -0.28 0.43 -4.73
C -1.28 -1.42 1.12
O 1.41 2.17 -6.19
N 0.72 1.02 -2.88
O -2.05 -1.97 0.21
H 2.28 2.66 -4.42
H 0.35 1.17 4.62
H -1.79 -1.58 -0.66
H 0.83 0.72 -0.43
H 1.19 0.00 5.68
N -0.30 -0.50 0.80

Harmonic vibrations (cm^-1): 30, 39, 52, 74, 92, 131, 145, 167, 180, 205, 216, 237, 257, 297, 304, 329, 379, 409, 431, 452, 480, 560, 612, 627, 652, 703, 722, 734, 766, 774, 777, 789, 850, 915, 931, 1008, 1014, 1025, 1033, 1076, 1141, 1157, 1184, 1200, 1226, 1278, 1306, 1338, 1362, 1393, 1396, 1425, 1450, 1455, 1488, 1498, 1501, 1516, 1540, 1576, 1599, 1670, 1711, 1753, 3022, 3034, 3133, 3171, 3174, 3377, 3654, 3807
Zero-point energy: 485 kJ/mol
Entropy at 298.15 K (vibrations below 60 cm^-1 counted as 60): 537.9 J/(mol K)
Rotational constants (GHz): 1.370, 0.150, 0.136